Enthalpies of isomers of C5H9N3 (calculated, isolated molecules, 298.15 K, machine-learned potential, ±0.8 kJ/mol)

isomer,relative enthalpy (kJ/mol)
CN(C)C/N=C/C#N,0
CN(C)C/N=C\C#N,1